**Calculated reaction energies (gas phase, 298.15 K, from a machine-learned potential, ±2 kJ/mol)**

reaction: type | reaction enthalpy (kJ/mol)
CC#CC1CN1 + ClCl → ClCC#CC1CN1 + Cl: chlorination of a saturated carbon | -101
CC(=O)C1CN1 + C#N → CC(O)(C#N)C1CN1: addition of hydrogen cyanide to the carbonyl group | -46
CC(=O)NC1CN1 + ClCl → O=C(CCl)NC1CN1 + Cl: chlorination of a saturated carbon | -112
CC(=O)OC1CN1 + O → CC(=O)O + OC1CN1: hydrolysis of the C(=O)-O bond | 1
CC(C)C1CN1 + ClCl → CC(C)C1(Cl)CN1 + Cl: chlorination of a saturated carbon | -134
CC1CN1 + ClCl → CC1(Cl)CN1 + Cl: chlorination of a saturated carbon | -133
CP(C)C1CN1 + ClCl → CP(C)C1NC1Cl + Cl: chlorination of a saturated carbon | -121
ClC1CN1 + ClCl → ClC1(Cl)CN1 + Cl: chlorination of a saturated carbon | -109